# Reaction thermochemistry, calculated (isolated molecules, 298.15 K, machine-learned potential, ±3 kJ/mol)

reaction	heat of reaction (kJ/mol)	Gibbs energy of reaction (kJ/mol)
C#Cc1cc(OC)co1 + ClCl → C#Cc1cc(OCCl)co1 + Cl	-124.5	-121.6
C#Cc1cc(OC)co1 + ClCl → C#Cc1occ(OC)c1Cl + Cl	-105.8	-104.5
C#Cc1cc(OC)co1 + O[N+](=O)[O-] → C#Cc1occ(OC)c1[N+](=O)[O-] + O	-91.7	-86.0
C#Cc1cc(OC)co1 + [H][H] → C=Cc1cc(OC)co1	-185.7	-148.2